Calculated bond lengths and angles of CP(C)[C@]12CCCS[C@@H]1CCCS2 (isolated molecules, atoms numbered as in the SMILES, hydrogens last)

{"bond": "C1-P2", "length_angstrom": 1.835}
{"bond": "P2-C3", "length_angstrom": 1.842}
{"bond": "P2-C4", "length_angstrom": 1.892}
{"bond": "C4-C5", "length_angstrom": 1.536}
{"bond": "C5-C6", "length_angstrom": 1.524}
{"bond": "C6-C7", "length_angstrom": 1.521}
{"bond": "C7-S8", "length_angstrom": 1.806}
{"bond": "S8-C9", "length_angstrom": 1.818}
{"bond": "C9-C10", "length_angstrom": 1.526}
{"bond": "C10-C11", "length_angstrom": 1.526}
{"bond": "C11-C12", "length_angstrom": 1.520}
{"bond": "C12-S13", "length_angstrom": 1.809}
{"bond": "C9-C4", "length_angstrom": 1.538}
{"bond": "S13-C4", "length_angstrom": 1.844}

{"angle": "C1-P2-C3", "value_degrees": 98.6}
{"angle": "C1-P2-C4", "value_degrees": 100.5}
{"angle": "C3-P2-C4", "value_degrees": 109.8}
{"angle": "P2-C4-C5", "value_degrees": 117.8}
{"angle": "P2-C4-C9", "value_degrees": 115.4}
{"angle": "P2-C4-S13", "value_degrees": 102.2}
{"angle": "C5-C4-C9", "value_degrees": 109.6}
{"angle": "C5-C4-S13", "value_degrees": 103.2}
{"angle": "C9-C4-S13", "value_degrees": 107.1}
{"angle": "C4-C5-C6", "value_degrees": 115.1}
{"angle": "C5-C6-C7", "value_degrees": 111.9}
{"angle": "C6-C7-S8", "value_degrees": 112.5}
{"angle": "C7-S8-C9", "value_degrees": 98.2}
{"angle": "S8-C9-C10", "value_degrees": 108.3}